Calculated deprotonation enthalpies (isolated molecules, 298.15 K, from a machine-learned potential, ±0.019 eV)

O=C(O)OCC(F)F

ion formed	atom	deprotonation enthalpy (eV)
O=C([O-])OCC(F)F	O	14.286

O=C(O)OCC1CCC1

ion formed	atom	deprotonation enthalpy (eV)
O=C([O-])OCC1CCC1	O	14.690

O=C(O)OCCCl

ion formed	atom	deprotonation enthalpy (eV)
O=C([O-])OCCCl	O	14.397

O=C(O)OCF

ion formed	atom	deprotonation enthalpy (eV)
O=C([O-])OCF	O	14.326

O=C(O)OCO

ion formed	atom	deprotonation enthalpy (eV)
O=C([O-])OCO	O	14.373

O=C(O)OCS

ion formed	atom	deprotonation enthalpy (eV)
O=C([O-])OCS	O	14.388
O=C(O)OC[S-]	S	14.837